Conformers, computed (gas phase, atoms numbered as in the SMILES, hydrogens last, ±0.4 kJ/mol)

**NC(=O)CN(C=O)CCCl**

conformer	shape	relative energy (kJ/mol)
1	H11-N1-C2-O3 -9°; N1-C2-C4-N5 -75°; C2-C4-N5-C6 83°; C4-N5-C6-O7 0°; C4-N5-C8-C9 70°; hydrogen bond N1-H···O7 2.05 Å	0.0
2	H11-N1-C2-O3 172°; N1-C2-C4-N5 74°; C2-C4-N5-C6 -84°; C4-N5-C6-O7 3°; C4-N5-C8-C9 -71°; hydrogen bond N1-H···O7 2.04 Å	5.0
3	H11-N1-C2-O3 -169°; N1-C2-C4-N5 -78°; C2-C4-N5-C6 86°; C4-N5-C6-O7 -2°; C4-N5-C8-C9 -76°; hydrogen bond N1-H···O7 2.10 Å	6.7

**CC(C)c1cccc(CS[C@@H]2CCCCC[C@@H](C(C)C)S2)c1**

conformer	shape	relative energy (kJ/mol)
1	C1-C2-C4-C5 121°; C7-C8-C9-S10 75°; C8-C9-S10-C11 59°; C9-S10-C11-C12 -168°; C16-C17-C18-C19 -59°	0.0
2	C1-C2-C4-C5 -112°; C7-C8-C9-S10 136°; C8-C9-S10-C11 -54°; C9-S10-C11-C12 -52°; C16-C17-C18-C19 74°	8.1
3	C1-C2-C4-C5 115°; C7-C8-C9-S10 -54°; C8-C9-S10-C11 -54°; C9-S10-C11-C12 -55°; C16-C17-C18-C19 -170°	10.8
4	C1-C2-C4-C5 64°; C7-C8-C9-S10 135°; C8-C9-S10-C11 -56°; C9-S10-C11-C12 -50°; C16-C17-C18-C19 -171°	11.0
5	C1-C2-C4-C5 -119°; C7-C8-C9-S10 124°; C8-C9-S10-C11 -50°; C9-S10-C11-C12 -62°; C16-C17-C18-C19 -175°	17.0